Proton affinities (computed, isolated molecules, 298.15 K, ±0.5 kcal/mol):

C=CCC(=O)N(C)CNC(C)=O

ion formed: atom; proton affinity (kcal/mol)
C=CCC(=[OH+])N(C)CNC(C)=O: O; 226.9
C=CCC(=O)N(C)CNC(C)=[OH+]: O; 226.4

N#CC(Cl)Cc1cccs1

[NH+]#CC(Cl)Cc1cccs1: N; 186.6